**Geometry and vibrations (computed, isolated molecules, Å, at the energy minimum)**

C=C(C)[C@@H]1C=C(C(F)F)C1, C8H10F2

20
C=C(C)[C@@H]1C=C(C(F)F)C1 C8H10F2
H 3.6860 0.4322 -0.0785
F 2.8332 1.9836 -0.9905
C 0.2789 0.0742 -1.2169
C -1.3846 -0.1864 0.7633
H -2.6897 0.1422 -0.9056
C -2.7200 -0.3024 0.0910
H 1.6287 -1.0016 1.4635
H -2.9955 -1.3507 -0.0366
H -0.2517 0.5002 2.4072
H 0.2653 -0.4293 -2.1818
F 3.3614 0.1350 -2.0213
H -0.4844 -1.8008 -0.3011
C -1.2231 0.4217 1.9400
C 2.9253 0.6344 -0.8312
H -3.4991 0.1925 0.6661
H -2.0634 0.8601 2.4602
C 1.1621 -0.6428 0.5564
H -0.1930 1.0522 -1.2977
C 1.6038 0.0654 -0.4896
C -0.2400 -0.7796 0.0031

Vibrational wavenumbers, cm⁻¹: 44, 66, 70, 152, 183, 185, 238, 325, 341, 429, 512, 531, 551, 606, 707, 755, 774, 883, 914, 923, 940, 972, 996, 1029, 1042, 1074, 1084, 1119, 1121, 1196, 1213, 1236, 1254, 1336, 1372, 1379, 1400, 1417, 1449, 1479, 1488, 1500, 1695, 1705, 3028, 3041, 3068, 3087, 3101, 3128, 3130, 3147, 3199, 3235
Zero-point energy: 423.8 kJ/mol
Entropy at 298.15 K (vibrations below 60 cm^-1 counted as 60): 420.5 J/(mol K)
Rotational constants (GHz): 3.102, 0.636, 0.612

C=C(C)[C@@H]1C=C(C=O)C1, C8H10O

19
C=C(C)[C@@H]1C=C(C=O)C1 C8H10O
C -0.1850 -0.7406 -1.3238
O 2.4207 1.1586 -3.0083
C 0.7182 0.1829 -1.7024
H -0.5533 1.4635 2.2204
H -0.0242 2.1208 -0.9362
C -0.5809 -0.4324 1.2213
H 1.7018 -0.6749 -3.4433
H -0.8884 0.0908 3.2848
H -2.1296 0.6950 2.1785
H -1.7237 0.4594 -0.3425
C -0.7073 0.0924 -0.1748
H 1.1527 1.3170 0.1339
C -1.0617 0.5002 2.2923
C -0.0584 -1.6304 1.4910
H -0.4555 -1.7170 -1.7023
H 0.2858 -2.2876 0.7047
H 0.0383 -1.9797 2.5097
C 1.6816 0.2205 -2.7977
C 0.3690 1.1615 -0.6055

Vibrational wavenumbers, cm⁻¹: 60, 71, 142, 164, 186, 233, 304, 348, 384, 479, 525, 576, 699, 736, 756, 873, 914, 923, 944, 971, 989, 1006, 1031, 1042, 1074, 1116, 1194, 1209, 1227, 1252, 1341, 1377, 1400, 1417, 1450, 1477, 1489, 1500, 1641, 1704, 1739, 2938, 3028, 3037, 3071, 3088, 3130, 3131, 3147, 3196, 3235
Zero-point energy: 412.5 kJ/mol
Entropy at 298.15 K (vibrations below 60 cm^-1 counted as 60): 397.9 J/(mol K)
Rotational constants (GHz): 4.170, 0.846, 0.782

C=C(C)[C@@H]1C=C(CC(C)=O)C1, C10H14O

25
C=C(C)[C@@H]1C=C(CC(C)=O)C1 C10H14O
C 0.1059 0.5695 1.2533
H 0.9373 0.0093 -2.2635
C -2.0975 -2.0486 -0.5565
C 1.0668 1.6190 -0.9047
H 0.6451 1.6943 -2.9684
H 1.9526 3.4796 -0.3221
H 2.0128 -1.3889 -0.3740
H 0.7073 3.6337 -1.5687
C 1.3475 0.7909 0.3110
H 0.2609 3.3247 0.1145
H -0.8216 0.9958 0.8680
H 2.2022 1.2037 0.8535
H -1.6265 -2.9371 -0.9780
H -1.6080 -1.1842 -1.0072
C 1.3674 -0.7161 0.1744
C 0.9899 3.0975 -0.6656
C 0.3105 -0.9057 0.9768
H -0.0024 -3.0020 1.0598
C 0.8720 1.0777 -2.1094
C -1.9029 -2.0161 0.9364
C -0.4674 -2.0892 1.4381
H 0.2438 0.8773 2.2896
H -0.5065 -2.1314 2.5260
H -3.1573 -2.0401 -0.7889
O -2.8319 -1.9137 1.7054

Vibrational wavenumbers, cm⁻¹: 3, 38, 50, 78, 110, 149, 176, 201, 292, 315, 368, 377, 435, 482, 516, 542, 573, 705, 731, 755, 808, 870, 879, 911, 921, 943, 972, 993, 1016, 1027, 1032, 1046, 1074, 1113, 1154, 1195, 1215, 1223, 1255, 1258, 1302, 1329, 1380, 1397, 1415, 1446, 1463, 1473, 1476, 1484, 1488, 1500, 1680, 1702, 1775, 3029, 3038, 3041, 3045, 3048, 3089, 3104, 3108, 3111, 3128, 3143, 3165, 3191, 3231
Zero-point energy: 559.7 kJ/mol
Entropy at 298.15 K (vibrations below 60 cm^-1 counted as 60): 461.2 J/(mol K)
Rotational constants (GHz): 2.067, 0.584, 0.558

C=C(C)[C@@H]1C=C(c2ccc(F)cc2)C1, C13H13F

27
C=C(C)[C@@H]1C=C(c2ccc(F)cc2)C1 C13H13F
C 3.1565 1.8575 1.8547
C -0.7517 -0.9507 -2.2578
H 2.6106 -0.1724 3.5787
C 0.7752 1.4474 1.1145
H 0.2266 -0.6108 -2.5701
H 0.9205 1.6776 -1.1358
C -0.4137 0.2282 -0.1138
H -4.2461 -2.1810 -1.1618
H -2.8855 -0.7628 0.3646
C -1.5090 -1.7407 -3.1157
H 1.7640 0.2415 -0.4962
H 3.9460 1.5047 2.5146
C -1.2303 -0.5934 -0.9959
H -1.1508 -2.0261 -4.0934
C 1.7803 0.0930 2.9388
F -3.4949 -2.9281 -3.5104
C -2.4981 -1.0406 -0.6061
H 0.8622 -0.4662 3.0515
C 1.8922 1.0718 2.0384
C -0.5190 0.6681 1.1546
H 3.5086 1.7829 0.8238
H 0.6343 2.5322 1.1325
C -2.7528 -2.1651 -2.6906
H 2.9840 2.9164 2.0553
H -1.2578 0.5330 1.9327
C 0.9153 0.9126 -0.3588
C -3.2663 -1.8288 -1.4482

Vibrational wavenumbers, cm⁻¹: 39, 43, 61, 106, 120, 181, 205, 249, 289, 338, 371, 402, 420, 454, 463, 520, 532, 547, 624, 643, 712, 724, 764, 829, 830, 849, 865, 912, 915, 926, 958, 970, 977, 985, 1027, 1032, 1037, 1070, 1083, 1110, 1119, 1174, 1195, 1207, 1251, 1264, 1265, 1304, 1319, 1338, 1380, 1415, 1443, 1447, 1475, 1488, 1500, 1546, 1632, 1651, 1671, 1703, 3026, 3028, 3046, 3085, 3102, 3127, 3146, 3186, 3188, 3192, 3216, 3217, 3234
Zero-point energy: 578.8 kJ/mol
Entropy at 298.15 K (vibrations below 60 cm^-1 counted as 60): 470.5 J/(mol K)
Rotational constants (GHz): 2.410, 0.270, 0.256

C=C(C)[C@@H]1C=CC1, C7H10

17
C=C(C)[C@@H]1C=CC1 C7H10
H 1.8895 2.5606 0.6859
H -0.7409 0.8908 -1.5761
C 0.3982 1.0427 1.3340
H -2.1662 -0.1562 -1.6293
C -0.6991 -0.7470 -0.1796
H 1.4824 0.4582 -1.2526
H 0.8267 -1.1136 1.2611
H -0.2525 1.3997 2.1202
C 1.4103 1.5927 0.6510
C 1.6681 0.3584 -0.1835
H -1.9245 -2.3611 -0.7699
C 0.4862 -0.2980 0.6215
C -1.4287 0.2983 -0.9715
H 2.6326 -0.1263 -0.0342
H -0.5596 -2.7677 0.4096
H -1.9405 0.9950 -0.3066
C -1.0820 -2.0265 -0.1800

Vibrational wavenumbers, cm⁻¹: 81, 150, 179, 236, 335, 392, 503, 537, 675, 728, 806, 872, 911, 914, 928, 943, 983, 997, 1029, 1051, 1070, 1111, 1145, 1199, 1232, 1303, 1325, 1334, 1416, 1454, 1477, 1492, 1498, 1610, 1699, 3036, 3056, 3062, 3096, 3108, 3129, 3140, 3183, 3213, 3229
Zero-point energy: 388.0 kJ/mol
Entropy at 298.15 K (vibrations below 60 cm^-1 counted as 60): 348.2 J/(mol K)
Rotational constants (GHz): 5.187, 1.973, 1.803

C=CC1=C[C@@H](C(=O)O)C1, C7H8O2

17
C=CC1=C[C@@H](C(=O)O)C1 C7H8O2
C 0.5189 0.6633 0.2204
H 0.8949 3.0759 2.6280
O -0.1490 -2.8900 -1.8132
H -1.5051 1.1828 -0.5136
C 1.1316 1.5901 1.1438
C -0.3938 -0.6529 -1.1324
H -0.6275 -0.4232 -2.1722
H -1.4995 -0.1070 0.7215
H 2.2143 1.6187 1.1692
C 0.4176 2.3900 1.9447
H -0.3556 -3.7982 -1.5593
H 1.9790 -0.5220 -0.9984
O -1.3190 -2.5395 0.0648
C -0.6987 -2.0982 -0.8661
C 0.9920 -0.2167 -0.6828
C -0.9363 0.3591 -0.0840
H -0.6640 2.3678 1.9296

Vibrational wavenumbers, cm⁻¹: 36, 68, 133, 174, 234, 292, 392, 437, 497, 590, 616, 651, 679, 751, 794, 860, 935, 938, 973, 997, 1011, 1028, 1040, 1125, 1160, 1191, 1210, 1234, 1300, 1314, 1334, 1404, 1444, 1478, 1619, 1693, 1815, 3069, 3079, 3134, 3150, 3166, 3210, 3247, 3771
Zero-point energy: 354.5 kJ/mol
Entropy at 298.15 K (vibrations below 60 cm^-1 counted as 60): 386.7 J/(mol K)
Rotational constants (GHz): 4.557, 0.867, 0.801